Computed electron affinities of radicals (isolated molecules, 298.15 K, ±0.03 eV)

radical,anion,electron affinity (eV)
COOc1cccc([CH]C(=O)OC)c1,COOc1cccc([CH-]C(=O)OC)c1,2.111